**Reaction energies (calculated, gas phase, 298.15 K, ±4 kJ/mol)**

reaction,heat of reaction (kJ/mol),Gibbs energy of reaction (kJ/mol)
COCC(c1ccccc1)C1CCC1 + methane (C) → CC(c1ccccc1)C1CCC1 + dimethyl ether (COC),22,15
COCC(c1ccccc1)C1CCC1 + hydrogen ([H][H]) → CCC(C)C(COC)c1ccccc1,-142,-111
COCC(c1ccccc1)C1CCC1 + chlorine (ClCl) → COC(Cl)C(c1ccccc1)C1CCC1 + hydrogen chloride (Cl),-143,-138
COCC(c1ccccc1)C1CCC1 + chlorine (ClCl) → COCC(c1cccc(Cl)c1)C1CCC1 + hydrogen chloride (Cl),-126,-123
COCC(c1ccccc1)C1CCC1 + nitric acid (O[N+](=O)[O-]) → COCC(c1ccc([N+](=O)[O-])cc1)C1CCC1 + water (O),-132,-126
COCC(c1ccccc1)C1CCC1 + chlorine (ClCl) → COCC(c1ccccc1)C1CCC1Cl + hydrogen chloride (Cl),-138,-134
COCC(c1ccccc1)C1CCC1 + hydrogen ([H][H]) → CCCCC(COC)c1ccccc1,-141,-111
COCC(c1ccccc1)C1CCC1 + nitric acid (O[N+](=O)[O-]) → COCC(c1ccccc1[N+](=O)[O-])C1CCC1 + water (O),-120,-113
COCC(c1ccccc1)c1ccc(OC)cc1 + methane (C) → COCCc1ccc(OC)cc1 + toluene (Cc1ccccc1),12,-3
COCC(c1ccccc1)c1ccc(OC)cc1 + chlorine (ClCl) → COCC(c1ccccc1)c1ccc(OCCl)cc1 + hydrogen chloride (Cl),-127,-123
COCC(c1ccccc1)c1ccc(OC)cc1 + chlorine (ClCl) → COCC(Cl)(c1ccccc1)c1ccc(OC)cc1 + hydrogen chloride (Cl),-120,-114
COCC(c1ccccc1)c1ccc(OC)cc1 + chlorine (ClCl) → COCC(c1ccccc1)c1ccc(OC)c(Cl)c1 + hydrogen chloride (Cl),-117,-114
COCC(c1ccccc1)c1ccc(OC)cc1 + chlorine (ClCl) → COCC(c1ccc(OC)cc1)c1ccccc1Cl + hydrogen chloride (Cl),-126,-121
COCC(c1ccccc1)c1ccc(OC)cc1 + methane (C) → dimethyl ether (COC) + COc1ccc(C(C)c2ccccc2)cc1,22,16
COCC(c1ccccc1)c1ccc(OC)cc1 + nitric acid (O[N+](=O)[O-]) → COCC(c1ccccc1)c1ccc(OC)cc1[N+](=O)[O-] + water (O),-118,-110
COCC(c1ccccc1)c1ccc(OC)cc1 + nitric acid (O[N+](=O)[O-]) → COCC(c1ccc(OC)cc1)c1ccc([N+](=O)[O-])cc1 + water (O),-132,-125